Calculated bond strengths of ClC1CC(Cl)S1 (isolated molecules, 298.15 K, machine-learned potential, ±0.4 kcal/mol)

bond	radicals formed	bond dissociation enthalpy (kcal/mol)
C-H	ClC1[CH]C(Cl)S1 + hydrogen atom ([H])	99.1
C-H	Cl[C]1CC(Cl)S1 + hydrogen atom ([H])	93.2
C-Cl	chlorine atom ([Cl]) + ClC1C[CH]S1	78.5